Bond strengths (computed, gas phase, 298.15 K, from a machine-learned potential, ±0.5 kcal/mol)

O=c1ccn(CCO)cc1

bond: radicals formed | bond dissociation enthalpy (kcal/mol)
C-N: O=C1C=C[N]C=C1 + [CH2]CO | 77.0
C-C: [CH2]n1ccc(=O)cc1 + [CH2]O | 80.5
C-H: O=c1ccn([CH]CO)cc1 + hydrogen atom ([H]) | 94.5
C-O: [CH2]Cn1ccc(=O)cc1 + hydroxyl radical ([OH]) | 95.4
C-H: O=c1ccn(C[CH]O)cc1 + hydrogen atom ([H]) | 95.6
O-H: [O]CCn1ccc(=O)cc1 + hydrogen atom ([H]) | 106.8
C-H: O=c1c[c]n(CCO)cc1 + hydrogen atom ([H]) | 111.6
C-H: O=c1[c]cn(CCO)cc1 + hydrogen atom ([H]) | 115.8

O=c1ccn(CCl)cc1

C-N: O=C1C=C[N]C=C1 + [CH2]Cl | 73.4
C-Cl: [CH2]n1ccc(=O)cc1 + chlorine atom ([Cl]) | 76.2
C-H: O=c1ccn([CH]Cl)cc1 + hydrogen atom ([H]) | 94.9
C-H: O=c1c[c]n(CCl)cc1 + hydrogen atom ([H]) | 112.3
C-H: O=c1[c]cn(CCl)cc1 + hydrogen atom ([H]) | 116.0